# Proton affinities (calculated, isolated molecules, 298.15 K, ±2 kJ/mol)

## O=CCO[N+](=O)[O-]

ion formed: atom; proton affinity (kJ/mol)
- O=[N+]([O-])OCC=[OH+]: O; 744.0

## CCc1cnccc1Cc1ccccc1

- CCc1c[nH+]ccc1Cc1ccccc1: N; 970.2

## CP(C)CC(=NO)S(C)(=O)=O

- C[PH+](C)CC(=NO)S(C)(=O)=O: P; 958.5
- CP(C)CC(=[NH+]O)S(C)(=O)=O: N; 864.2
- CP(C)CC(=NO)S(C)(=O)=[OH+]: O; 828.6

## CC(=O)NC1CCC=CC1P(C)C

- CC(=O)NC1CCC=CC1[PH+](C)C: P; 984.4
- CC(=[OH+])NC1CCC=CC1P(C)C: O; 948.1

## CC(=O)NCNCC(C)(C)C

- CC(=O)NC[NH2+]CC(C)(C)C: N; 971.1
- CC(=[OH+])NCNCC(C)(C)C: O; 945.5

## COC1C(=O)NC(=O)C1CC#N

- COC1C(=[OH+])NC(=O)C1CC#N: O; 816.0
- COC1C(=O)NC(=[OH+])C1CC#N: O; 814.6
- COC1C(=O)NC(=O)C1CC#[NH+]: N; 803.7
- C[OH+]C1C(=O)NC(=O)C1CC#N: O; 774.9

## CP(C)CC(=O)OC(=O)CC#N

- C[PH+](C)CC(=O)OC(=O)CC#N: P; 937.7
- CP(C)CC(=[OH+])OC(=O)CC#N: O; 821.8
- CP(C)CC(=O)OC(=[OH+])CC#N: O; 803.8
- CP(C)CC(=O)OC(=O)CC#[NH+]: N; 784.2

## O=C(O)c1cc(F)c[nH]1

- OC(=[OH+])c1cc(F)c[nH]1: O; 825.0